Distorted molecules: calculated forces (eV/Å, ±0.009) and positions (Å); atoms in the order of the SMILES, hydrogens last

# NC(=O)C[C@H](Cl)Cc1ccccc1

Energy above the relaxed shape: 4.463 eV

25
forces, positions
N -5.194 0.061 2.369 0.341 0.787 -3.962
C 7.679 1.168 0.639 -0.209 0.617 -2.662
O -5.941 -1.468 0.111 -1.251 0.262 -2.344
C -7.083 1.478 0.513 0.852 0.857 -1.475
C 2.005 -5.093 -0.564 1.395 -0.193 -0.781
Cl -0.570 0.466 0.856 2.461 -1.186 -2.149
C -0.653 -5.392 1.255 0.438 -1.169 -0.223
C -1.127 1.617 -1.265 -0.229 -0.725 1.092
C 2.046 -1.208 -3.510 0.386 -0.721 2.351
C 9.381 -5.698 0.363 -0.162 -0.005 3.373
C -10.301 4.134 -4.353 -1.230 0.543 3.320
C -1.774 0.679 -2.703 -1.969 0.539 2.120
C 4.363 -1.923 3.933 -1.536 -0.003 0.917
H 1.703 -0.764 -0.875 1.302 0.663 -3.963
H 1.975 0.295 -0.617 -0.427 0.361 -4.519
H 5.034 4.526 -2.299 1.490 1.475 -1.808
H 0.165 -0.372 -1.337 0.309 1.413 -0.625
H 0.352 0.638 0.445 2.193 -0.023 -0.095
H 0.881 1.699 0.479 -0.342 -1.651 -0.912
H -0.549 2.228 0.190 1.001 -2.202 -0.051
H -1.404 0.466 -0.089 1.410 -1.191 2.457
H 1.703 0.053 3.013 0.316 -0.126 4.251
H -1.813 1.942 3.528 -1.700 0.919 4.101
H 0.157 0.143 1.108 -2.938 1.019 1.949
H -1.037 0.324 -1.194 -1.975 -0.049 -0.024

Bond to hydrogen, length, relaxed length, force on H away from its neighbour:
N1–H14 0.969 1.004 1.788
N1–H15 1.040 1.005 -1.249
C4–H16 0.949 1.090 7.141
C4–H17 1.152 1.090 -1.244
C5–H18 1.066 1.087 0.652
C7–H19 1.147 1.089 -1.601
C7–H20 1.189 1.090 -2.168
C9–H21 1.132 1.084 -1.472
C10–H22 1.007 1.081 3.429
C11–H23 0.986 1.080 4.399
C12–H24 1.095 1.081 -0.249
C13–H25 1.039 1.082 1.505

# O/N=C(/CCCl)c1cccs1

Energy above the relaxed shape: 1.080 eV

19
forces, positions
O 3.014 -2.008 -3.293 2.216 -1.451 -1.174
N 0.557 -0.132 0.902 1.002 -1.170 -1.797
C -4.630 1.970 -0.737 0.286 -0.669 -0.877
C 0.639 -1.344 -2.645 -1.167 -0.268 -1.395
C 2.578 -0.606 1.009 -1.480 1.225 -1.536
Cl -0.980 -0.270 0.596 -0.216 1.984 -2.647
C 1.174 -1.504 0.350 0.496 -0.310 0.508
C -2.048 2.227 -0.942 -0.464 -0.031 1.454
C -2.265 -0.371 1.974 0.113 0.359 2.683
C 1.729 0.555 0.547 1.409 0.020 2.790
S 0.171 -0.102 -0.511 2.039 -0.486 1.306
H -1.523 1.378 2.634 2.757 -1.885 -1.961
H 0.148 0.052 0.089 -1.948 -0.745 -0.796
H 0.202 0.552 1.930 -1.254 -0.718 -2.470
H -0.337 0.677 -0.424 -1.278 1.620 -0.536
H -0.542 0.145 -0.342 -2.458 1.438 -1.895
H 2.129 -0.718 0.541 -1.569 0.210 1.195
H 0.546 -0.337 -1.074 -0.475 0.715 3.567
H -0.559 -0.163 -0.602 2.085 0.176 3.646

Bond to hydrogen, length, relaxed length, force on H away from its neighbour:
O1–H12 1.049 0.959 -3.332
C4–H13 1.094 1.092 -0.080
C4–H14 1.169 1.087 -2.003
C5–H15 1.094 1.085 -0.205
C5–H16 1.063 1.087 0.643
C8–H17 1.160 1.079 -2.298
C9–H18 1.120 1.079 -1.242
C10–H19 1.102 1.077 -0.834

# CC#CCSC(=O)CB(O)O

Energy above the relaxed shape: 0.577 eV

20
forces, positions
C 0.014 -0.004 0.005 -0.698 -2.637 2.867
C 0.002 -0.005 0.001 -0.892 -1.250 2.458
C -0.004 0.011 0.000 -1.041 -0.102 2.121
C -0.056 0.006 0.018 -1.216 1.278 1.695
S 0.015 0.000 0.224 -1.550 1.429 -0.083
C -1.008 -0.070 -0.901 0.102 1.324 -0.689
O 0.003 0.052 -0.574 1.065 1.238 0.046
C 8.668 0.803 4.174 0.095 1.336 -2.243
B -1.046 0.269 -0.205 1.220 0.246 -2.737
O -0.188 0.294 -0.006 2.253 -0.223 -1.997
O 0.164 -0.112 -0.072 1.035 -0.193 -4.010
H -0.009 -0.003 -0.011 -0.073 -2.689 3.756
H -0.001 0.001 0.000 -1.651 -3.112 3.090
H -0.005 0.003 0.007 -0.210 -3.203 2.075
H -0.004 0.002 0.003 -0.322 1.864 1.898
H -0.003 0.001 0.031 -2.065 1.742 2.192
H -5.656 -0.298 -2.626 -0.764 1.280 -2.662
H -0.899 -0.951 -0.090 0.637 2.319 -2.451
H 0.004 0.000 0.060 2.248 0.172 -1.116
H 0.008 0.001 -0.036 1.711 -0.825 -4.265

Bond to hydrogen, length, relaxed length, force on H away from its neighbour:
C1–H12 1.088 1.088 -0.014
C1–H13 1.088 1.088 0.000
C1–H14 1.089 1.089 -0.009
C4–H15 1.088 1.088 -0.002
C4–H16 1.088 1.088 0.017
C8–H17 0.957 1.088 6.241
C8–H18 1.142 1.095 -1.229
O10–H19 0.966 0.966 0.055
O11–H20 0.960 0.960 0.015

# COCC(=O)/C=C\c1ccncc1

Energy above the relaxed shape: 9.547 eV

24
forces, positions
C 6.101 -3.048 -0.843 -0.880 -1.307 1.913
O 0.231 -1.321 2.152 -1.266 -0.413 0.857
C -15.948 8.513 6.124 -1.457 -1.188 -0.363
C 0.681 1.018 -4.382 -2.164 -0.187 -1.229
O -0.397 -2.516 1.234 -2.825 -0.353 -2.269
C 4.468 5.928 2.000 -1.875 1.220 -1.238
C -7.087 -7.017 -2.332 -0.544 1.834 -0.843
C 4.337 0.751 6.538 0.541 1.063 -0.527
C 1.795 -1.719 0.578 1.125 0.073 -1.168
C -0.273 5.052 1.633 2.373 -0.670 -0.599
N -3.888 1.661 -0.140 3.172 -0.171 0.387
C -2.655 -4.519 -7.057 2.519 1.064 1.197
C 1.453 -4.481 -6.960 1.286 1.516 0.942
H -1.437 1.264 -0.216 -0.336 -0.941 2.797
H -2.855 0.908 0.324 0.375 -1.760 1.542
H -1.247 2.445 -1.281 -1.154 -2.421 2.198
H 12.476 -9.105 -3.235 -0.795 -1.728 -0.445
H 1.060 0.523 -1.891 -2.314 -1.859 0.102
H 0.974 -2.206 1.198 -2.579 2.024 -1.719
H 0.202 6.207 0.078 -0.418 2.780 -0.748
H 0.664 -1.438 -1.013 0.579 -0.010 -2.086
H 0.403 -1.756 -1.159 2.887 -1.373 -1.154
H 3.486 1.124 5.631 2.919 1.190 2.051
H -2.545 3.735 3.018 0.793 2.201 1.418

Bond to hydrogen, length, relaxed length, force on H away from its neighbour:
C1–H14 1.101 1.086 -0.463
C1–H15 1.385 1.094 -2.971
C1–H16 1.182 1.094 -2.324
C3–H17 0.858 1.097 15.661
C3–H18 1.184 1.095 -1.807
C6–H19 1.172 1.083 -2.590
C7–H20 0.959 1.083 6.157
C9–H21 1.071 1.082 0.641
C10–H22 1.033 1.083 2.019
C12–H23 0.951 1.083 6.669
C13–H24 0.969 1.082 5.418

# CCC[C@](O)(C#N)Oc1ccccc1

Energy above the relaxed shape: 11.739 eV

27
forces, positions
C 0.748 10.303 1.024 -1.476 3.733 -1.051
C -6.284 -3.590 9.025 -1.157 2.459 -0.714
C 1.475 -1.934 -8.592 -0.132 1.712 -1.215
C -2.460 -0.798 -2.869 0.035 0.270 -0.936
O -1.135 -0.453 2.072 0.968 -0.227 -1.937
C 14.041 9.612 3.198 -1.416 -0.454 -1.215
N -11.703 -9.235 -2.882 -2.218 -1.119 -1.421
O 1.162 0.183 3.919 0.346 0.192 0.336
C 3.489 2.231 -5.778 0.640 -0.995 1.068
C -0.390 -2.909 2.501 -0.317 -1.804 1.360
C -37.616 7.569 1.600 0.136 -3.046 1.884
C 39.660 -15.220 0.686 1.140 -3.355 1.944
C -1.228 4.102 -1.567 2.306 -2.747 1.310
C -1.687 -3.362 3.579 1.983 -1.475 0.775
H 0.199 -2.242 0.118 -2.185 4.414 -0.446
H -0.459 -0.892 -1.040 -0.608 4.436 -0.735
H 0.041 -0.832 -2.198 -1.784 4.167 -1.958
H 2.429 -0.087 -0.748 -2.240 1.943 -0.619
H 0.013 -0.269 -2.497 -1.016 2.536 0.516
H 0.308 0.231 0.465 0.831 2.180 -1.352
H 1.460 0.298 3.176 -0.532 1.613 -2.521
H 0.254 0.252 -0.371 1.018 -1.176 -1.737
H -3.410 1.119 -0.054 -1.245 -1.528 1.617
H 1.513 2.844 -2.414 -0.663 -3.869 2.559
H -1.764 1.538 0.544 1.605 -4.402 2.199
H -0.734 -0.483 0.588 3.330 -3.094 1.136
H 2.077 2.026 -1.487 2.692 -0.830 0.469

Bond to hydrogen, length, relaxed length, force on H away from its neighbour:
C1–H15 1.154 1.089 -1.383
C1–H16 1.161 1.090 -1.167
C1–H17 1.052 1.090 1.540
C2–H18 1.203 1.092 -2.208
C2–H19 1.240 1.089 -2.491
C3–H20 1.079 1.090 0.316
C3–H21 1.369 1.091 -3.477
O5–H22 0.971 0.963 -0.310
C10–H23 1.002 1.080 3.454
C11–H24 1.331 1.081 -3.891
C12–H25 1.174 1.081 -1.953
C13–H26 1.095 1.080 -0.627
C14–H27 1.006 1.081 3.215

# C#Cc1ccc(B(O)O)s1

Energy above the relaxed shape: 7.471 eV

15
forces, positions
C -13.629 4.310 -13.565 -2.704 1.534 -2.828
C 14.163 -5.183 15.415 -1.956 1.398 -2.062
C -0.713 3.519 -3.255 -1.022 0.851 -1.002
C 2.642 -0.731 2.172 0.079 1.596 -0.678
C -16.490 -1.582 -10.446 0.949 0.832 0.292
C -0.457 -7.706 1.101 0.383 -0.280 0.608
B -13.384 -0.602 -6.812 1.150 -1.613 1.444
O 3.471 10.532 -1.164 2.044 -1.308 2.144
O -3.839 11.855 -9.696 0.274 -2.731 1.593
S 0.576 -0.057 1.141 -1.065 -0.687 -0.332
H 0.306 -0.792 -0.052 -3.442 2.038 -3.427
H -1.153 -0.492 -0.380 0.485 2.579 -0.967
H 16.205 6.283 8.315 1.642 1.083 0.673
H 6.903 -8.157 8.123 2.458 -1.811 2.624
H 5.399 -11.198 9.100 0.567 -3.302 2.065

Bond to hydrogen, length, relaxed length, force on H away from its neighbour:
C1–H11 1.076 1.062 -0.552
C4–H12 1.102 1.079 -0.764
C5–H13 0.830 1.079 19.254
O8–H14 0.809 0.958 13.420
O9–H15 0.797 0.957 15.403